# Calculated effects of one substituent (isolated molecules, 298.15 K, from a machine-learned potential, ±0.6 kcal/mol)

## Bond dissociation enthalpy

substituent: molecule, product, bond dissociation enthalpy (kcal/mol)
- acetyl: COCC(=O)Nc1cccc(C(C)=O)c1, COCC(=O)[N]c1cccc(C(C)=O)c1 + [H], 100.7
- ethynyl: C#Cc1cccc(NC(=O)COC)c1, C#Cc1cccc([N]C(=O)COC)c1 + [H], 101.2
- aminomethyl: COCC(=O)Nc1cccc(CN)c1, COCC(=O)[N]c1cccc(CN)c1 + [H], 99.5
- tert-butyl: COCC(=O)Nc1cccc(C(C)(C)C)c1, COCC(=O)[N]c1cccc(C(C)(C)C)c1 + [H], 99.3
- hydroxy: COCC(=O)Nc1cccc(O)c1, COCC(=O)[N]c1cccc(O)c1 + [H], 101.7

substituent: molecule, product, bond dissociation enthalpy (kcal/mol)
- amino: NCNC(=O)c1cccc(-c2ccccc2)c1, NCNC(=O)c1cc[c]c(-c2ccccc2)c1 + [H], 112.7
- aminomethyl: NCCNC(=O)c1cccc(-c2ccccc2)c1, NCCNC(=O)c1cc[c]c(-c2ccccc2)c1 + [H], 112.6
- bromo: O=C(NCBr)c1cccc(-c2ccccc2)c1, O=C(NCBr)c1cc[c]c(-c2ccccc2)c1 + [H], 112.8
- methyl: CCNC(=O)c1cccc(-c2ccccc2)c1, CCNC(=O)c1cc[c]c(-c2ccccc2)c1 + [H], 112.7
- hydroxymethyl: O=C(NCCO)c1cccc(-c2ccccc2)c1, O=C(NCCO)c1cc[c]c(-c2ccccc2)c1 + [H], 112.8

## Proton affinity

substituent: molecule | product | proton affinity (kcal/mol)
- dimethoxyphosphoryl: COc1cccnc1P(=O)(OC)OC | COc1ccc[nH+]c1P(=O)(OC)OC | 233.4
- benzyl: COc1cccnc1Cc1ccccc1 | COc1ccc[nH+]c1Cc1ccccc1 | 235.2
- acetamido: COc1cccnc1NC(C)=O | COc1ccc[nH+]c1NC(C)=O | 236.7
- H: 3-methoxypyridine, COc1cccnc1 | COc1ccc[nH+]c1 | 225.8
- methoxy: COc1cccnc1OC | COc1ccc[nH+]c1OC | 224.4